## Enthalpies of homolysis, calculated (isolated molecules, 298.15 K, ±2 kJ/mol)

### CS(=O)(=O)OCO

bond	radicals formed	enthalpy of homolysis (kJ/mol)
C-S	[CH3] (methyl radical) + O=[S](=O)OCO	330
O-S	C[S](=O)=O + [O]CO	335
C-O	CS([O])(=O)=O + [CH2]O	382
C-H	CS(=O)(=O)O[CH]O + [H] (hydrogen atom)	414
C-O	[CH2]OS(C)(=O)=O + [OH] (hydroxyl radical)	424
C-H	[CH2]S(=O)(=O)OCO + [H] (hydrogen atom)	438
O-H	CS(=O)(=O)OC[O] + [H] (hydrogen atom)	452

### C#CCC=Cc1cccc(OC)c1

bond	radicals formed	enthalpy of homolysis (kJ/mol)
C-O	C#CCC=Cc1cccc([O])c1 + [CH3] (methyl radical)	272
C-H	C#C[CH]C=Cc1cccc(OC)c1 + [H] (hydrogen atom)	314
C-C	C#C[CH2] + [CH]=Cc1cccc(OC)c1	374
C-H	C#CCC=Cc1cccc(O[CH2])c1 + [H] (hydrogen atom)	408
C-O	C#CCC=Cc1c[c]ccc1 + C[O] (methoxy radical)	426
C-H	C#CCC=[C]c1cccc(OC)c1 + [H] (hydrogen atom)	437
C-C	[C]#C + [CH2]C=Cc1cccc(OC)c1	441
C-H	C#CC[C]=Cc1cccc(OC)c1 + [H] (hydrogen atom)	457
C-H	C#CCC=Cc1[c]c(OC)ccc1 + [H] (hydrogen atom)	468
C-H	C#CCC=Cc1c[c]cc(OC)c1 + [H] (hydrogen atom)	470
C-H	C#CCC=Cc1[c]ccc(OC)c1 + [H] (hydrogen atom)	472
C-H	C#CCC=Cc1cc[c]c(OC)c1 + [H] (hydrogen atom)	472
C-C	[CH]=CCC#C + COc1c[c]ccc1	490
C-H	[C]#CCC=Cc1cccc(OC)c1 + [H] (hydrogen atom)	558

### NCC(=O)Nc1cccc(C(F)(F)F)c1

bond	radicals formed	enthalpy of homolysis (kJ/mol)
C-C	[CH2]N + O=[C]Nc1cccc(C(F)(F)F)c1	351
C-N	[NH2] (amino radical) + [CH2]C(=O)Nc1cccc(C(F)(F)F)c1	355
C-H	N[CH]C(=O)Nc1cccc(C(F)(F)F)c1 + [H] (hydrogen atom)	358
C-N	NC[C]=O + [NH]c1cccc(C(F)(F)F)c1	362
N-H	NCC(=O)[N]c1cccc(C(F)(F)F)c1 + [H] (hydrogen atom)	419
N-H	[NH]CC(=O)Nc1cccc(C(F)(F)F)c1 + [H] (hydrogen atom)	419
C-C	NCC(=O)Nc1c[c]ccc1 + F[C](F)F	463
C-H	NCC(=O)Nc1c[c]cc(C(F)(F)F)c1 + [H] (hydrogen atom)	473
C-N	[NH]C(=O)CN + FC(F)(F)c1c[c]ccc1	474
C-H	NCC(=O)Nc1[c]ccc(C(F)(F)F)c1 + [H] (hydrogen atom)	476
C-H	NCC(=O)Nc1[c]c(C(F)(F)F)ccc1 + [H] (hydrogen atom)	480
C-H	NCC(=O)Nc1cc[c]c(C(F)(F)F)c1 + [H] (hydrogen atom)	480
C-F	NCC(=O)Nc1cccc([C](F)F)c1 + [F] (fluorine atom)	501

### O=C(O)N1CCCCC1=O

bond	radicals formed	enthalpy of homolysis (kJ/mol)
C-H	O=C(O)N1CCC[CH]C1=O + [H] (hydrogen atom)	386
C-H	O=C(O)N1[CH]CCCC1=O + [H] (hydrogen atom)	395
C-H	O=C(O)N1CC[CH]CC1=O + [H] (hydrogen atom)	410
C-H	O=C(O)N1C[CH]CCC1=O + [H] (hydrogen atom)	414
C-N	O=[C]O + O=C1CCCC[N]1	438
O-H	[O]C(=O)N1CCCCC1=O + [H] (hydrogen atom)	471
C-O	O=[C]N1CCCCC1=O + [OH] (hydroxyl radical)	474

### FC(F)(F)C1CCCC(c2ccccc2)C1

bond	radicals formed	enthalpy of homolysis (kJ/mol)
C-H	FC(F)(F)C1CCC[C](c2ccccc2)C1 + [H] (hydrogen atom)	379
C-H	FC(F)(F)C1C[CH]CC(c2ccccc2)C1 + [H] (hydrogen atom)	415
C-H	FC(F)(F)C1CC[CH]C(c2ccccc2)C1 + [H] (hydrogen atom)	415
C-H	FC(F)(F)[C]1CCCC(c2ccccc2)C1 + [H] (hydrogen atom)	417
C-H	FC(F)(F)C1[CH]C(c2ccccc2)CCC1 + [H] (hydrogen atom)	418
C-H	FC(F)(F)C1[CH]CCC(c2ccccc2)C1 + [H] (hydrogen atom)	419
C-C	F[C](F)F + [CH]1CCCC(c2ccccc2)C1	422
C-C	FC(F)(F)C1C[CH]CCC1 + [c]1ccccc1 (phenyl radical)	427
C-H	FC(F)(F)C1CCCC(c2c[c]ccc2)C1 + [H] (hydrogen atom)	471
C-H	FC(F)(F)C1CCCC(c2[c]cccc2)C1 + [H] (hydrogen atom)	471
C-H	FC(F)(F)C1CCCC(c2cc[c]cc2)C1 + [H] (hydrogen atom)	473
C-F	[F] (fluorine atom) + F[C](F)C1CCCC(c2ccccc2)C1	535

### CC(CBr)OC(=O)CC(F)(F)F

bond	radicals formed	enthalpy of homolysis (kJ/mol)
C-Br	[CH2]C(C)OC(=O)CC(F)(F)F + [Br] (bromine atom)	297
C-C	[CH3] (methyl radical) + O=C(CC(F)(F)F)O[CH]CBr	367
C-O	C[CH]CBr + [O]C(=O)CC(F)(F)F	370
C-C	C[CH]OC(=O)CC(F)(F)F + [CH2]Br	371
C-C	CC(CBr)O[C]=O + [CH2]C(F)(F)F	387
C-C	[CH2]C(=O)OC(C)CBr + F[C](F)F	391
C-H	C[C](CBr)OC(=O)CC(F)(F)F + [H] (hydrogen atom)	400
C-H	CC([CH]Br)OC(=O)CC(F)(F)F + [H] (hydrogen atom)	415
C-H	CC(CBr)OC(=O)[CH]C(F)(F)F + [H] (hydrogen atom)	420
C-O	CC([O])CBr + O=[C]CC(F)(F)F	422
C-H	[CH2]C(CBr)OC(=O)CC(F)(F)F + [H] (hydrogen atom)	434
C-F	CC(CBr)OC(=O)C[C](F)F + [F] (fluorine atom)	531